# Geometry of CCc1c(F)nnnc1[N+](=O)[O-], C5H5FN4O2, calculated (gas phase, Å, at the energy minimum)

17
CCc1c(F)nnnc1[N+](=O)[O-] C5H5FN4O2
H -1.40 0.40 1.17
N 1.36 0.51 -2.72
H 0.04 1.24 1.74
C -0.31 0.36 1.20
H -0.21 -1.79 1.40
N 0.11 0.12 -2.58
C -0.41 0.08 -1.36
N 2.08 0.88 -1.67
C 0.24 0.42 -0.19
N -1.81 -0.38 -1.32
O -2.61 0.23 -1.99
O -2.04 -1.33 -0.59
F 2.31 1.22 0.52
H 1.23 -0.95 1.98
C 0.14 -0.91 1.93
C 1.53 0.83 -0.48
H -0.25 -0.92 2.94

Rotational constants (GHz): 1.315, 0.922, 0.593